Reaction enthalpies from bond strengths, computed (gas phase, 298.15 K, bond dissociation enthalpies in kJ/mol, ±1.9 kJ/mol)

C#CC=CB(O)O + hydrogen sulfide (S) -> OB(O)C=CS + acetylene (C#C); broken C-C in C#CC=CB(O)O 576.1, S-H in hydrogen sulfide (S) 380.5; formed C-S in OB(O)C=CS 359.6, C-H in acetylene (C#C) 557.2; ΔH 956.6 - 916.8 = 39.8 kJ/mol